# Computed conformers of CS[C@@H](C)OO (gas phase, atoms numbered as in the SMILES, hydrogens last, ±0.1 kcal/mol)

{"conformer": "1", "shape": "C1-S2-C3-C4 -53°; S2-C3-O5-O6 66°; C3-O5-O6-H14 -66°", "relative_energy_kcal_per_mol": 0.00}
{"conformer": "2", "shape": "C1-S2-C3-C4 169°; S2-C3-O5-O6 -67°; C3-O5-O6-H14 68°", "relative_energy_kcal_per_mol": 0.42}
{"conformer": "3", "shape": "C1-S2-C3-C4 170°; S2-C3-O5-O6 166°; C3-O5-O6-H14 116°", "relative_energy_kcal_per_mol": 1.90}
{"conformer": "4", "shape": "C1-S2-C3-C4 -31°; S2-C3-O5-O6 -64°; C3-O5-O6-H14 91°", "relative_energy_kcal_per_mol": 2.42}
{"conformer": "5", "shape": "C1-S2-C3-C4 177°; S2-C3-O5-O6 -65°; C3-O5-O6-H14 -121°", "relative_energy_kcal_per_mol": 2.76}